## Proton affinities of CN(CC(F)(F)F)C(=O)Cc1ccccc1, calculated (gas phase, 298.15 K, ±0.6 kcal/mol)

ion formed: atom, proton affinity (kcal/mol)
CN(CC(F)(F)F)C(=[OH+])Cc1ccccc1: O, 216.6